# Deprotonation enthalpies, computed (gas phase, 298.15 K, from a machine-learned potential, ±0.02 eV)

## CS(=O)(=O)c1cnc(Cl)nc1

ion formed: atom; deprotonation enthalpy (eV)
[CH2-]S(=O)(=O)c1cnc(Cl)nc1: C; 15.153

## N#CC1CCN(C#N)C1

N#C[C-]1CCN(C#N)C1: C; 15.490

## C[Si](C)(C)c1cc([SiH3])n[nH]1

C[Si](C)(C)c1cc([SiH3])n[n-]1: N; 14.938

## C=CCCCC(=O)OO

C=CCCCC(=O)O[O-]: O; 15.551
C=CCC[CH-]C(=O)OO: C; 15.560

## OCCC(=S)COC(F)(F)F

[O-]CCC(=S)COC(F)(F)F: O; 15.291

## O=P(O)(O)OCCO

O=P([O-])(O)OCCO: O; 14.007

## CC(=O)NCC(=O)NCCO

CC(=O)[N-]CC(=O)NCCO: N; 14.842
CC(=O)NCC(=O)[N-]CCO: N; 14.907
CC(=O)NCC(=O)NCC[O-]: O; 15.479
[CH2-]C(=O)NCC(=O)NCCO: C; 15.544
CC(=O)N[CH-]C(=O)NCCO: C; 15.697